## (AgBr)2 clusters (±0.5 kcal/mol), calculated

| isomer | shape | neighbours per atom | relative energy (kcal/mol) |
| --- | --- | --- | --- |
| A | flat | 2.0 | 0 |
| B | flat | 1.5 | 70 |

Isomer A (Å):
Ag (-0.89, -0.92, -0.52); Br (-0.46, -1.35, 1.99); Ag (1.44, -0.14, 0.74); Br (1.01, 0.29, -1.77)

Neighbours:
Ag: 2 with 2 Br
Br: 2 with 2 Ag

Isomer B (Å):
Ag 2.820 -0.120 0.106
Ag 2.449 1.882 -1.593
Br 0.441 0.847 -0.304
Br -2.128 0.801 0.230

Neighbours:
Ag: 2 with 1 Br
Br: 1 with 2 Ag and 1 Br, 1 with 1 Br


## (GaN)2 clusters (machine-learned potential, ±0.05 eV)

| isomer | shape | neighbours per atom | relative energy (eV) |
| --- | --- | --- | --- |
| A | flat | 2.0 | 0.0 |
| B | flat | 2.5 | 0.0 |
| C | straight | 1.5 | 0.6 |
| D | flat | 1.5 | 2.9 |
| E | flat | 2.0 | 3.0 |
| F | flat | 2.0 | 3.2 |

Isomer A (Å):
N 1.466 -0.298 -0.458
N 0.301 -0.342 -0.542
Ga 0.754 -1.981 0.980
Ga 3.391 -0.921 0.302

Neighbours:
Ga: 1 with 2 N, 1 with 1 N
N: 1 with 2 Ga and 1 N, 1 with 1 Ga and 1 N

Isomer B (Å):
N -1.001 -1.855 0.901
Ga -1.978 -3.024 2.363
N -2.104 -2.221 0.415
Ga -1.132 -1.051 -1.048

Neighbours:
Ga: 2 with 2 N
N: 2 with 2 Ga and 1 N

Isomer C (Å):
Ga (-0.03, 0.43, 0.49); N (0.04, -0.11, 3.57); Ga (0.08, -0.46, 5.47); N (0.02, 0.09, 2.39)

Neighbours:
Ga: 2 with 1 N
N: 2 with 1 Ga and 1 N


## K2O clusters (machine-learned potential, ±0.5 kcal/mol)

| isomer | shape | neighbours per atom | relative energy (kcal/mol) |
| --- | --- | --- | --- |
| A | straight | 1.3 | 0 |
| B | straight | 1.3 | 48 |

Isomer A (Å):
3
K2O
K      -1.335      3.320     -0.333
O       0.229      1.742     -0.413
K       1.794      0.165     -0.486

Neighbours:
K: 2 with 1 O
O: 1 with 2 K

Isomer B (Å):
3
K2O
K       3.538      0.173      0.239
K      -0.978     -0.650     -0.572
O      -3.114     -0.537     -0.955

Neighbours:
K: 1 with 1 K, 1 with 1 K and 1 O
O: 1 with 1 K